**Geometry and vibrations, computed (gas phase, Å, at the energy minimum)**

NC(=O)[C@H]1CC[C@@H](C=O)[C@@H]1Cl, C7H10ClNO2

Frequencies (harmonic, cm-1): 35, 85, 108, 121, 145, 196, 235, 263, 285, 306, 381, 416, 550, 570, 604, 675, 734, 759, 789, 813, 855, 881, 937, 966, 987, 1012, 1075, 1084, 1103, 1121, 1198, 1216, 1239, 1250, 1261, 1296, 1317, 1326, 1349, 1363, 1411, 1421, 1485, 1505, 1631, 1756, 1772, 2949, 3060, 3072, 3080, 3092, 3119, 3135, 3139, 3602, 3740
Zero-point energy: 4.580 eV
Entropy at 298.15 K (vibrations below 60 cm^-1 counted as 60): 434.3 J/(mol K)
Rotational constants (GHz): 1.217, 0.842, 0.750

21
NC(=O)[C@H]1CC[C@@H](C=O)[C@@H]1Cl C7H10ClNO2
C -1.053 -0.995 -1.057
N 0.745 1.072 2.420
O -1.257 0.637 1.471
H 0.172 -2.546 -0.150
O -0.228 2.557 -0.917
H 1.468 -1.064 1.212
H 1.590 1.034 -0.443
C 1.104 0.078 -0.605
C -0.167 0.208 -1.439
C -0.372 -1.656 0.159
H 0.363 1.863 2.906
Cl 2.303 -0.964 -1.441
H -1.088 -1.936 0.928
H -1.930 1.559 -1.305
H -1.144 -1.696 -1.883
C -0.833 1.550 -1.185
H -2.053 -0.651 -0.797
H 1.739 0.950 2.398
C 0.629 -0.622 0.676
C -0.063 0.410 1.555
H 0.076 0.210 -2.504

O=CCSC(=O)Cc1ccc(F)cc1, C10H9FO2S

Frequencies (harmonic, cm-1): 17, 20, 42, 47, 72, 99, 168, 214, 258, 302, 334, 382, 421, 424, 453, 470, 498, 522, 600, 644, 685, 716, 737, 791, 825, 830, 850, 866, 945, 957, 978, 999, 1035, 1050, 1068, 1116, 1179, 1199, 1214, 1225, 1250, 1268, 1307, 1321, 1344, 1413, 1428, 1451, 1479, 1552, 1644, 1658, 1746, 1779, 2961, 3063, 3068, 3122, 3154, 3184, 3191, 3218, 3218
Zero-point energy: 4.592 eV
Entropy at 298.15 K (vibrations below 60 cm^-1 counted as 60): 494.1 J/(mol K)
Rotational constants (GHz): 1.011, 0.304, 0.275

23
O=CCSC(=O)Cc1ccc(F)cc1 C10H9FO2S
C -0.896 -0.758 3.362
C 2.245 2.045 -1.404
S -0.827 -2.210 1.065
C 2.594 0.708 -1.393
C -1.478 -0.915 0.038
O -2.297 -0.118 0.419
H 0.700 3.521 -1.408
C -0.076 1.504 -1.393
H -1.656 -0.636 -2.044
F 3.218 2.969 -1.418
C 0.239 0.145 -1.388
H -1.770 -2.708 3.196
O -0.541 -0.901 4.505
H 1.832 -1.292 -1.369
C 1.577 -0.241 -1.382
H -0.465 -1.872 -1.597
C -1.676 -1.802 2.604
H -2.656 -1.410 2.332
H -0.657 0.155 2.792
C -0.860 -0.888 -1.345
H -1.113 1.812 -1.380
H 3.636 0.425 -1.392
C 0.926 2.465 -1.402

O=C(NCl)Nc1ccc([N+](=O)[O-])cc1, C7H6ClN3O3

Frequencies (harmonic, cm-1): 28, 42, 59, 96, 129, 153, 177, 245, 313, 331, 385, 421, 469, 503, 508, 533, 543, 612, 639, 696, 727, 758, 766, 835, 849, 873, 878, 911, 978, 1003, 1026, 1032, 1131, 1139, 1201, 1266, 1287, 1334, 1358, 1366, 1386, 1445, 1540, 1576, 1603, 1652, 1664, 1780, 3182, 3235, 3238, 3261, 3579, 3619
Zero-point energy: 3.742 eV
Entropy at 298.15 K (vibrations below 60 cm^-1 counted as 60): 469.4 J/(mol K)
Rotational constants (GHz): 1.995, 0.234, 0.210

20
O=C(NCl)Nc1ccc([N+](=O)[O-])cc1 C7H6ClN3O3
H 1.066 -1.214 1.630
H -4.364 -1.865 0.598
Cl -3.066 -2.785 2.209
C 2.074 0.293 0.501
H -1.071 -1.828 1.292
O 4.128 1.882 -0.257
H 0.681 2.123 -1.987
H -1.288 0.728 -1.382
O -3.035 -0.393 -0.709
N -3.397 -2.152 0.648
O 2.945 2.861 -1.785
C 0.745 1.390 -1.199
C -0.235 -0.330 0.163
H 3.019 0.188 1.010
C -0.353 0.611 -0.862
N 3.090 2.051 -0.881
C 1.939 1.224 -0.518
C -2.572 -1.138 0.125
C 0.981 -0.483 0.837
N -1.285 -1.163 0.567

CN(C)[C@H]1C=CCC[C@H]1N(C)C, C10H20N2

Frequencies (harmonic, cm-1): 74, 82, 117, 133, 170, 224, 241, 257, 268, 295, 300, 324, 358, 366, 384, 422, 451, 479, 510, 536, 666, 703, 732, 797, 884, 899, 929, 971, 994, 1002, 1038, 1063, 1070, 1074, 1082, 1104, 1112, 1121, 1142, 1177, 1183, 1188, 1211, 1243, 1268, 1276, 1300, 1306, 1333, 1344, 1378, 1386, 1396, 1411, 1431, 1435, 1438, 1465, 1470, 1483, 1491, 1492, 1500, 1501, 1509, 1511, 1524, 1528, 1529, 1706, 2853, 2922, 2929, 2951, 2958, 3010, 3013, 3061, 3064, 3078, 3081, 3088, 3093, 3108, 3122, 3139, 3143, 3148, 3152, 3172
Zero-point energy: 7.989 eV
Entropy at 298.15 K (vibrations below 60 cm^-1 counted as 60): 457.6 J/(mol K)
Rotational constants (GHz): 1.068, 0.926, 0.612

32
CN(C)[C@H]1C=CCC[C@H]1N(C)C C10H20N2
H -1.607 -1.565 -2.494
H -1.305 -3.109 -1.692
H -0.872 2.851 1.471
N 1.743 0.110 -0.231
H -2.923 0.135 -0.634
C -2.043 0.473 -0.101
C -0.488 -2.096 0.604
H 1.963 0.957 -2.172
C 1.974 -0.021 -1.663
H 1.050 1.517 1.966
H -3.201 1.578 1.242
C 0.460 0.760 0.031
H -0.452 -3.173 0.445
C 0.211 0.986 1.523
C -0.713 0.013 -0.650
H 0.428 -1.800 1.107
H -1.305 1.815 2.809
C -1.052 1.806 1.747
N -0.562 -1.447 -0.691
C -1.574 -2.067 -1.526
H -1.351 -1.876 1.251
H 0.464 1.767 -0.435
H 0.123 0.030 2.038
H 3.785 0.396 0.011
H 2.951 -0.475 -1.824
H 2.840 0.804 1.432
C 2.855 0.850 0.347
H 1.223 -0.669 -2.102
C -2.201 1.276 0.952
H -2.584 -2.047 -1.095
H 2.860 1.908 0.039
H -0.700 0.313 -1.704

CN(C)[C@H]1C=CCC[C@@H]1N(C)C, C10H20N2

Frequencies (harmonic, cm-1): 61, 86, 114, 146, 160, 229, 242, 248, 254, 271, 287, 300, 314, 360, 388, 420, 451, 472, 517, 542, 586, 682, 736, 828, 882, 896, 929, 963, 993, 1011, 1056, 1069, 1075, 1077, 1084, 1100, 1110, 1119, 1122, 1176, 1187, 1194, 1200, 1220, 1241, 1267, 1302, 1314, 1325, 1352, 1366, 1376, 1388, 1410, 1424, 1437, 1444, 1466, 1472, 1484, 1486, 1489, 1497, 1498, 1503, 1513, 1518, 1524, 1530, 1699, 2946, 2952, 2958, 2994, 3011, 3012, 3023, 3034, 3060, 3063, 3064, 3067, 3072, 3081, 3101, 3110, 3112, 3121, 3154, 3177
Zero-point energy: 7.972 eV
Entropy at 298.15 K (vibrations below 60 cm^-1 counted as 60): 462.3 J/(mol K)
Rotational constants (GHz): 1.033, 0.940, 0.614

32
CN(C)[C@H]1C=CCC[C@@H]1N(C)C C10H20N2
H 2.670 1.128 -0.816
H 0.785 -2.513 -0.761
N -1.125 -1.557 -0.685
N 1.464 -0.277 0.255
H -0.248 0.174 1.287
H -3.220 2.294 -0.006
H 1.594 -0.472 2.327
H 3.100 -0.752 1.448
H -0.600 -2.101 1.312
C -1.100 2.545 0.612
H -2.201 -1.359 1.092
H -0.592 -3.420 -1.427
C -1.468 -2.028 0.641
C -0.814 -0.129 -0.744
C 2.292 0.097 -0.877
H 1.737 -0.010 -1.807
C 2.205 -0.132 1.492
C -2.244 1.826 -0.040
H -1.915 -3.019 0.562
C 0.232 1.937 0.192
H -1.135 3.607 0.358
H -2.960 0.172 -1.120
H -0.393 0.039 -1.741
C -0.153 -2.427 -1.320
H 3.150 -0.572 -0.923
H 0.446 2.216 -0.844
H -1.207 2.492 1.700
C 0.173 0.409 0.304
H 0.070 -2.053 -2.320
H 2.525 0.901 1.695
C -2.106 0.649 -0.654
H 1.041 2.334 0.807

CC(=O)c1ocnc1OC(=O)c1cc(S(N)(=O)=O)ns1, C9H7N3O6S2

Frequencies (harmonic, cm-1): 17, 17, 33, 45, 61, 93, 99, 114, 126, 162, 165, 172, 200, 248, 285, 295, 319, 331, 352, 387, 444, 456, 472, 493, 521, 530, 559, 576, 648, 657, 662, 678, 702, 724, 742, 746, 851, 859, 867, 886, 890, 938, 941, 968, 1038, 1047, 1096, 1100, 1148, 1164, 1174, 1212, 1266, 1305, 1329, 1362, 1392, 1413, 1423, 1434, 1471, 1481, 1532, 1549, 1598, 1642, 1748, 1818, 3051, 3122, 3172, 3257, 3290, 3534, 3650
Zero-point energy: 4.721 eV
Entropy at 298.15 K (vibrations below 60 cm^-1 counted as 60): 593.7 J/(mol K)
Rotational constants (GHz): 0.659, 0.130, 0.126

27
CC(=O)c1ocnc1OC(=O)c1cc(S(N)(=O)=O)ns1 C9H7N3O6S2
O 0.794 -0.862 2.177
N -2.766 -2.402 0.366
H -0.534 -2.220 4.613
H -3.651 -3.969 1.503
O 2.233 1.088 -4.062
N 2.924 3.406 -3.614
H 1.222 -2.025 4.379
C -1.112 -2.129 1.860
C 0.853 2.288 -2.268
O 0.789 3.001 -4.746
C -1.638 -1.698 0.683
S 1.686 2.382 -3.834
C -1.080 0.521 0.352
H 3.632 3.048 -2.990
C 0.256 1.111 -1.767
C -0.342 1.399 -0.566
O -1.155 -0.747 -0.156
S -0.108 3.043 -0.183
C -2.888 -3.227 1.357
H 0.278 0.146 -2.244
C 0.305 -2.407 3.944
O -1.940 -3.130 2.304
N 0.744 3.380 -1.538
C 0.067 -1.725 2.629
O -1.566 0.869 1.388
H 0.374 -3.486 3.804
H 2.624 4.345 -3.390